Enthalpies of homolysis, calculated (isolated molecules, 298.15 K, ±0.5 kcal/mol)

NS(=O)(=O)C1CCC(B(O)O)S1:

| bond | radicals formed | enthalpy of homolysis (kcal/mol) |
| --- | --- | --- |
| B-O | NS(=O)(=O)C1CCC([B]O)S1 + hydroxyl radical, [OH] | 150.8 |
| O-H | NS(=O)(=O)C1CCC(B([O])O)S1 + hydrogen atom, [H] | 115.0 |
| N-H | [NH]S(=O)(=O)C1CCC(B(O)O)S1 + hydrogen atom, [H] | 109.8 |
| C-B | NS(=O)(=O)C1CC[CH]S1 + O[B]O | 99.6 |
| C-H | NS(=O)(=O)C1[CH]CC(B(O)O)S1 + hydrogen atom, [H] | 98.4 |
| C-H | NS(=O)(=O)C1C[CH]C(B(O)O)S1 + hydrogen atom, [H] | 97.6 |
| C-H | NS(=O)(=O)[C]1CCC(B(O)O)S1 + hydrogen atom, [H] | 96.3 |
| C-H | NS(=O)(=O)C1CC[C](B(O)O)S1 + hydrogen atom, [H] | 87.8 |
| N-S | amino radical, [NH2] + O=[S](=O)C1CCC(B(O)O)S1 | 77.6 |
| C-S | N[S](=O)=O + OB(O)C1CC[CH]S1 | 69.6 |

NS(=O)(=O)C1CCC(C=NO)C1:

| bond | radicals formed | enthalpy of homolysis (kcal/mol) |
| --- | --- | --- |
| N-H | [NH]S(=O)(=O)C1CCC(C=NO)C1 + hydrogen atom, [H] | 105.8 |
| C-H | NS(=O)(=O)C1CCC([C]=NO)C1 + hydrogen atom, [H] | 104.1 |
| C-H | NS(=O)(=O)C1C[CH]C(C=NO)C1 + hydrogen atom, [H] | 98.1 |
| C-H | NS(=O)(=O)[C]1CCC(C=NO)C1 + hydrogen atom, [H] | 97.7 |
| C-H | NS(=O)(=O)C1[CH]CC(C=NO)C1 + hydrogen atom, [H] | 97.1 |
| C-H | NS(=O)(=O)C1[CH]C(C=NO)CC1 + hydrogen atom, [H] | 96.7 |
| C-C | NS(=O)(=O)C1C[CH]CC1 + [CH]=NO | 94.9 |
| O-H | NS(=O)(=O)C1CCC(C=N[O])C1 + hydrogen atom, [H] | 85.2 |
| C-H | NS(=O)(=O)C1CC[C](C=NO)C1 + hydrogen atom, [H] | 82.6 |
| N-S | amino radical, [NH2] + O=[S](=O)C1CCC(C=NO)C1 | 77.5 |
| C-S | N[S](=O)=O + ON=CC1C[CH]CC1 | 74.5 |
| N-O | [N]=CC1CCC(S(N)(=O)=O)C1 + hydroxyl radical, [OH] | 61.7 |